**Geometry of C[C@@H](c1nnns1)[C@H]1CNCC[C@H](CC(=O)c2ccccn2)C1, C16H21N5OS, computed (isolated molecules, Å, at the energy minimum)**

44
C[C@@H](c1nnns1)[C@H]1CNCC[C@H](CC(=O)c2ccccn2)C1 C16H21N5OS
C -3.3656 0.9961 -0.7654
C -1.9825 0.5384 -0.2936
C -1.6625 1.2554 0.9824
N -2.2177 0.9805 2.1387
N -1.7744 1.8066 3.1170
N -0.9193 2.6899 2.7619
S -0.5831 2.5567 1.1222
C -1.8914 -0.9872 -0.1053
C -2.2584 -1.7049 -1.4087
N -1.4811 -1.1902 -2.5315
C -0.2715 -1.9322 -2.8743
C 0.5619 -2.3376 -1.6629
C 0.6634 -1.3120 -0.5270
C 1.9781 -1.5874 0.2265
C 2.1653 -0.7631 1.4729
O 2.0825 -1.2466 2.5844
C 2.4589 0.7046 1.3254
C 2.5426 1.4967 2.4685
C 2.8139 2.8477 2.3181
C 2.9933 3.3498 1.0352
C 2.8907 2.4782 -0.0436
N 2.6266 1.1767 0.0842
C -0.5265 -1.4236 0.4338
H -4.1367 0.6331 -0.0861
H -3.4223 2.0838 -0.7926
H -3.5693 0.6273 -1.7679
H -1.2502 0.8301 -1.0467
H -2.6349 -1.2632 0.6485
H -3.3147 -1.5436 -1.6205
H -2.1347 -2.7859 -1.2704
H -2.0635 -1.1163 -3.3519
H 0.3275 -1.2877 -3.5205
H -0.4930 -2.8447 -3.4442
H 0.1790 -3.2697 -1.2391
H 1.5629 -2.5684 -2.0340
H 0.7212 -0.3055 -0.9466
H 2.0051 -2.6320 0.5410
H 2.8096 -1.3943 -0.4522
H 2.3860 1.0414 3.4349
H 2.8757 3.4964 3.1799
H 3.2058 4.3956 0.8667
H 3.0251 2.8392 -1.0551
H -0.3230 -0.8593 1.3465
H -0.5989 -2.4691 0.7511

Rotational constants (GHz): 0.327, 0.230, 0.173